Relaxed molecules: calculated positions (Å); atoms in the order of the SMILES, hydrogens last

**C#CC/C=C/C=C/C=C/CF**

22
C#CC/C=C/C=C/C=C/CF
C -1.893 0.475 4.364
C -1.385 -0.547 3.979
C -0.770 -1.782 3.501
C -0.244 -1.711 2.095
C -0.297 -0.635 1.299
C 0.228 -0.621 -0.049
C 0.188 0.458 -0.855
C 0.712 0.463 -2.204
C 0.693 1.532 -3.012
C 1.271 1.520 -4.381
F 0.287 1.830 -5.319
H -2.341 1.373 4.709
H 0.045 -2.057 4.175
H -1.499 -2.593 3.571
H 0.211 -2.623 1.724
H -0.752 0.277 1.670
H 0.677 -1.538 -0.420
H -0.257 1.377 -0.489
H 1.147 -0.465 -2.564
H 0.256 2.463 -2.673
H 1.670 0.537 -4.630
H 2.055 2.268 -4.494

Bonds of each atom but hydrogen, with their lengths:
C1: C2 1.204, H12 1.061
C2: C1 1.204, C3 1.460
C3: C2 1.460, C4 1.503, H13 1.093, H14 1.093
C4: C3 1.503, C5 1.339, H15 1.085
C5: C4 1.339, C6 1.447, H16 1.085
C6: C5 1.447, C7 1.347, H17 1.086
C7: C6 1.347, C8 1.447, H18 1.085
C8: C7 1.447, C9 1.340, H19 1.086
C9: C8 1.340, C10 1.486, H20 1.083
C10: C9 1.486, F11 1.394, H21 1.090, H22 1.089
F11: C10 1.394

**CC(C)CSSCc1ccc(C#N)cc1**

30
CC(C)CSSCc1ccc(C#N)cc1
C -2.788 -0.960 2.048
C -1.804 -0.228 1.148
C -2.507 0.843 0.322
C -1.076 -1.173 0.203
S -0.043 -2.453 0.986
S 1.225 -1.432 2.198
C 2.627 -1.022 1.099
C 2.209 -0.166 -0.054
C 1.827 1.162 0.153
C 1.357 1.934 -0.894
C 1.263 1.379 -2.174
C 0.761 2.171 -3.259
N 0.349 2.810 -4.133
C 1.653 0.059 -2.396
C 2.126 -0.704 -1.335
H -3.295 -0.259 2.712
H -3.549 -1.463 1.448
H -2.290 -1.710 2.659
H -1.048 0.257 1.772
H -1.802 1.385 -0.310
H -3.262 0.393 -0.328
H -3.010 1.563 0.967
H -0.465 -0.615 -0.505
H -1.796 -1.766 -0.372
H 3.086 -1.948 0.760
H 3.327 -0.500 1.753
H 1.879 1.583 1.150
H 1.056 2.960 -0.733
H 1.578 -0.362 -3.388
H 2.413 -1.734 -1.501

Bonds of each atom but hydrogen, with their lengths:
C1: C2 1.521, H16 1.091, H17 1.092, H18 1.088
C2: C1 1.521, C3 1.524, C4 1.522, H19 1.094
C3: C2 1.524, H20 1.091, H21 1.093, H22 1.090
C4: C2 1.522, S5 1.822, H23 1.089, H24 1.096
S5: C4 1.822, S6 2.030
S6: S5 2.030, C7 1.828
C7: S6 1.828, C8 1.496, H25 1.088, H26 1.091
C8: C7 1.496, C9 1.397, C15 1.392
C9: C8 1.397, C10 1.383, H27 1.083
C10: C9 1.383, C11 1.398, H28 1.081
C11: C10 1.398, C12 1.434, C14 1.394
C12: C11 1.434, N13 1.158
N13: C12 1.158
C14: C11 1.394, C15 1.390, H29 1.080
C15: C8 1.392, C14 1.390, H30 1.082

**O=C1N[C@@H]([C@@H]2CO2)[C@@H]1c1ccc(C(F)(F)F)cc1**

28
O=C1N[C@@H]([C@@H]2CO2)[C@@H]1c1ccc(C(F)(F)F)cc1
O 2.733 2.131 -0.817
C 2.358 1.296 -0.040
N 3.001 0.277 0.615
C 1.786 -0.316 1.176
C 1.784 -0.471 2.662
C 1.912 -1.787 3.286
O 0.636 -1.150 3.174
C 1.011 0.906 0.604
C -0.154 0.637 -0.300
C -1.119 -0.297 0.082
C -2.217 -0.543 -0.730
C -2.355 0.147 -1.929
C -3.513 -0.155 -2.832
F -3.861 0.901 -3.574
F -3.226 -1.150 -3.686
F -4.596 -0.537 -2.147
C -1.401 1.079 -2.317
C -0.301 1.325 -1.503
H 3.921 -0.106 0.466
H 1.492 -1.252 0.699
H 2.082 0.407 3.227
H 2.294 -1.864 4.295
H 2.041 -2.658 2.655
H 0.741 1.612 1.392
H -1.011 -0.826 1.020
H -2.965 -1.263 -0.430
H -1.516 1.614 -3.248
H 0.445 2.048 -1.799

Bonds of each atom but hydrogen, with their lengths:
O1: C2 1.201
C2: O1 1.201, N3 1.371, C8 1.543
N3: C2 1.371, C4 1.464, H19 1.008
C4: N3 1.464, C5 1.494, C8 1.556, H20 1.091
C5: C4 1.494, C6 1.462, O7 1.429, H21 1.086
C6: C5 1.462, O7 1.431, H22 1.082, H23 1.083
O7: C5 1.429, C6 1.431
C8: C2 1.543, C4 1.556, C9 1.499, H24 1.092
C9: C8 1.499, C10 1.396, C18 1.394
C10: C9 1.396, C11 1.388, H25 1.082
C11: C10 1.388, C12 1.390, H26 1.081
C12: C11 1.390, C13 1.499, C17 1.389
C13: C12 1.499, F14 1.337, F15 1.342, F16 1.337
F14: C13 1.337
F15: C13 1.342
F16: C13 1.337
C17: C12 1.389, C18 1.390, H27 1.080
C18: C9 1.394, C17 1.390, H28 1.080